Bond dissociation enthalpy by substituent, calculated (gas phase, 298.15 K, ±0.5 kcal/mol)

substituent: molecule, product, bond dissociation enthalpy (kcal/mol)
isopropenyl: C=C(C)C(CO)CCOC, [CH2]C(CCOC)C(=C)C + [OH], 94.6
carboxy: COCCC(CO)C(=O)O, [CH2]C(CCOC)C(=O)O + [OH], 95.5
H: COCCCCO, [CH2]CCCOC + [OH], 96.0
aminomethyl: COCCC(CN)CO, [CH2]C(CN)CCOC + [OH], 96.2
methylsulfonyl: COCCC(CO)S(C)(=O)=O, [CH2]C(CCOC)S(C)(=O)=O + [OH], 96.6
hydroxy: COCCC(O)CO, [CH2]C(O)CCOC + [OH], 97.0

cyclobutyl: c1cc(CC2CCC2)cc(C2CCC2)c1, [c]1ccc(CC2CCC2)cc1C1CCC1 + [H], 111.6
dimethylphosphino: CP(C)c1cccc(CC2CCC2)c1, CP(C)c1[c]ccc(CC2CCC2)c1 + [H], 111.7
vinyl: C=Cc1cccc(CC2CCC2)c1, C=Cc1[c]ccc(CC2CCC2)c1 + [H], 112.4
H: c1ccc(CC2CCC2)cc1, [c]1ccc(CC2CCC2)cc1 + [H], 112.8
hydroxymethyl: OCc1cccc(CC2CCC2)c1, OCc1[c]ccc(CC2CCC2)c1 + [H], 112.9
chloromethyl: ClCc1cccc(CC2CCC2)c1, ClCc1[c]ccc(CC2CCC2)c1 + [H], 113.3
carboxy: O=C(O)c1cccc(CC2CCC2)c1, O=C(O)c1[c]ccc(CC2CCC2)c1 + [H], 114.0

acetoxy: CC(=O)OC(N)C(=O)OCF, CC(=O)OC(N)C([O])=O + [CH2]F, 93.4
phenyl: NC(C(=O)OCF)c1ccccc1, NC(C([O])=O)c1ccccc1 + [CH2]F, 93.8
methoxy: COC(N)C(=O)OCF, COC(N)C([O])=O + [CH2]F, 94.6
acetamido: CC(=O)NC(N)C(=O)OCF, CC(=O)NC(N)C([O])=O + [CH2]F, 94.6
trifluoromethyl: NC(C(=O)OCF)C(F)(F)F, NC(C([O])=O)C(F)(F)F + [CH2]F, 95.0
carbamoyl: NC(=O)C(N)C(=O)OCF, NC(=O)C(N)C([O])=O + [CH2]F, 95.0
carboxy: NC(C(=O)O)C(=O)OCF, NC(C([O])=O)C(=O)O + [CH2]F, 95.2
fluoro: NC(F)C(=O)OCF, NC(F)C([O])=O + [CH2]F, 95.5
methylsulfonyl: CS(=O)(=O)C(N)C(=O)OCF, CS(=O)(=O)C(N)C([O])=O + [CH2]F, 95.9
nitro: NC(C(=O)OCF)[N+](=O)[O-], NC(C([O])=O)[N+](=O)[O-] + [CH2]F, 96.3
chloro: NC(Cl)C(=O)OCF, NC(Cl)C([O])=O + [CH2]F, 96.4
bromo: NC(Br)C(=O)OCF, NC(Br)C([O])=O + [CH2]F, 96.6